A relaxed molecule: calculated positions (Å); atoms in the order of the SMILES, hydrogens last

atom x y z
C1 2.662 0.653 0.066
C2 1.569 0.889 -0.386
C3 0.269 1.168 -0.920
C4 -0.979 1.018 -0.066
C5 -0.882 0.469 1.291
C6 -0.438 -0.780 1.519
C7 -0.184 -1.701 0.426
C8 -0.386 -1.338 -0.853
C9 -0.711 0.045 -1.220
H10 3.625 0.447 0.462
H11 0.231 1.988 -1.621
H12 -1.718 1.791 -0.225
H13 -1.192 1.098 2.114
H14 -0.352 -1.144 2.533
H15 0.082 -2.722 0.659
H16 -0.320 -2.068 -1.648
H17 -1.275 0.184 -2.131

Bonds of each atom but hydrogen, with their lengths:
C1: C2 1.206, H10 1.061
C2: C1 1.206, C3 1.433
C3: C2 1.433, C4 1.520, C9 1.520, H11 1.079
C4: C3 1.520, C5 1.467, C9 1.533, H12 1.081
C5: C4 1.467, C6 1.345, H13 1.081
C6: C5 1.345, C7 1.452, H14 1.081
C7: C6 1.452, C8 1.345, H15 1.081
C8: C7 1.345, C9 1.467, H16 1.081
C9: C3 1.520, C4 1.533, C8 1.467, H17 1.080

Double bonds: C5=C6, C7=C8
Triple bond: C1#C2

SMILES: C#C[C@@H]1[C@@H]2C=CC=C[C@H]12